**Geometry and vibrations (calculated, gas phase, Å, at the energy minimum)**

CSc1ccc(CCO)[nH]1, C7H11NOS

Vibrational wavenumbers, cm⁻¹: 44, 66, 101, 124, 155, 163, 229, 290, 303, 354, 362, 462, 505, 610, 635, 672, 709, 718, 792, 858, 872, 940, 971, 975, 992, 1016, 1028, 1055, 1089, 1149, 1176, 1238, 1268, 1288, 1350, 1371, 1389, 1411, 1422, 1450, 1473, 1480, 1490, 1496, 1515, 1610, 3009, 3040, 3049, 3086, 3114, 3145, 3149, 3241, 3261, 3634, 3839
Zero-point energy: 4.726 eV
Entropy at 298.15 K (vibrations below 60 cm^-1 counted as 60): 433.9 J/(mol K)
Rotational constants (GHz): 1.898, 0.689, 0.554

21
CSc1ccc(CCO)[nH]1
C -3.063 1.112 -1.327
S -3.060 0.188 0.231
C -1.526 -0.625 0.118
C -1.197 -1.872 -0.370
C 0.207 -2.021 -0.239
C 0.699 -0.865 0.331
C 2.091 -0.483 0.709
C 2.438 0.955 0.355
O 1.662 1.894 1.101
N -0.362 -0.033 0.548
H -2.214 1.790 -1.372
H -3.042 0.428 -2.170
H -3.985 1.689 -1.346
H -1.898 -2.582 -0.774
H 0.798 -2.876 -0.522
H 2.254 -0.625 1.783
H 2.783 -1.153 0.197
H 3.503 1.138 0.513
H 2.210 1.152 -0.690
H 1.981 1.891 2.005
H -0.279 0.899 0.919

Brc1cc(C2CC2)on1, C6H6BrNO

Vibrational wavenumbers, cm⁻¹: 44, 124, 136, 230, 245, 338, 414, 469, 643, 646, 708, 786, 796, 836, 904, 920, 927, 975, 1007, 1061, 1073, 1092, 1113, 1127, 1212, 1223, 1297, 1352, 1409, 1472, 1491, 1511, 1645, 3156, 3159, 3198, 3247, 3260, 3293
Zero-point energy: 3.009 eV
Entropy at 298.15 K (vibrations below 60 cm^-1 counted as 60): 382.0 J/(mol K)
Rotational constants (GHz): 5.684, 0.453, 0.434

15
Brc1cc(C2CC2)on1
Br -0.690 3.745 -2.414
C -0.308 2.322 -1.279
C -0.682 0.968 -1.462
C -0.159 0.359 -0.366
C -0.157 -1.028 0.093
C 1.061 -1.570 0.805
C -0.196 -1.321 1.574
O 0.470 1.266 0.405
N 0.373 2.532 -0.186
H -1.239 0.537 -2.271
H -0.689 -1.703 -0.560
H 1.338 -2.590 0.589
H 1.879 -0.883 0.951
H -0.784 -2.169 1.887
H -0.215 -0.467 2.234

NC/C=C/C(=O)OCC1CC1, C8H13NO2

Vibrational wavenumbers, cm⁻¹: 39, 49, 67, 85, 131, 157, 222, 233, 265, 298, 309, 349, 413, 544, 572, 684, 746, 780, 820, 829, 850, 862, 920, 928, 935, 942, 980, 1017, 1028, 1053, 1055, 1078, 1146, 1153, 1185, 1199, 1204, 1216, 1224, 1306, 1322, 1334, 1382, 1390, 1397, 1443, 1476, 1477, 1491, 1521, 1668, 1712, 1776, 3035, 3068, 3073, 3131, 3146, 3151, 3157, 3194, 3203, 3233, 3246, 3507, 3593
Zero-point energy: 5.579 eV
Entropy at 298.15 K (vibrations below 60 cm^-1 counted as 60): 455.0 J/(mol K)
Rotational constants (GHz): 3.089, 0.401, 0.382

24
NC/C=C/C(=O)OCC1CC1
N 3.026 -0.267 3.334
C 3.396 -0.973 2.121
C 2.367 -1.088 1.036
C 1.125 -0.606 1.092
C 0.201 -0.792 -0.046
O 0.464 -1.351 -1.083
O -1.000 -0.252 0.228
C -1.984 -0.382 -0.818
C -1.783 0.618 -1.910
C -2.216 2.035 -1.673
C -3.009 1.154 -2.595
H 2.228 -0.706 3.773
H 2.760 0.685 3.123
H 3.717 -1.981 2.394
H 4.282 -0.493 1.701
H 2.664 -1.610 0.132
H 0.745 -0.075 1.953
H -2.934 -0.209 -0.315
H -1.951 -1.399 -1.202
H -0.907 0.461 -2.522
H -2.644 2.267 -0.708
H -1.625 2.824 -2.110
H -2.953 1.341 -3.656
H -3.969 0.799 -2.248

NC/C=C\C(=O)OCC1CC1, C8H13NO2

Vibrational wavenumbers, cm⁻¹: 31, 51, 69, 87, 121, 178, 228, 249, 308, 337, 347, 377, 432, 475, 583, 715, 738, 783, 816, 834, 851, 867, 885, 930, 946, 955, 1000, 1010, 1034, 1043, 1060, 1086, 1111, 1138, 1182, 1205, 1213, 1226, 1241, 1269, 1320, 1373, 1383, 1399, 1435, 1452, 1478, 1497, 1498, 1521, 1653, 1685, 1759, 3066, 3076, 3118, 3133, 3148, 3150, 3155, 3175, 3204, 3236, 3252, 3497, 3587
Zero-point energy: 5.596 eV
Entropy at 298.15 K (vibrations below 60 cm^-1 counted as 60): 449.4 J/(mol K)
Rotational constants (GHz): 2.413, 0.529, 0.486

24
NC/C=C\C(=O)OCC1CC1
N 0.218 3.459 1.385
C 1.180 2.997 0.386
C 2.114 1.910 0.859
C 1.826 0.610 1.011
C 0.503 0.026 0.723
O -0.516 0.649 0.520
O 0.572 -1.316 0.738
C -0.649 -2.027 0.448
C -0.726 -2.396 -0.998
C -1.254 -1.394 -1.985
C -2.090 -2.582 -1.604
H -0.399 2.689 1.609
H 0.695 3.724 2.237
H 1.774 3.851 0.064
H 0.613 2.646 -0.473
H 3.123 2.215 1.117
H 2.581 -0.082 1.354
H -0.608 -2.911 1.080
H -1.497 -1.409 0.734
H 0.055 -3.059 -1.344
H -1.542 -0.430 -1.597
H -0.813 -1.386 -2.970
H -2.215 -3.374 -2.326
H -2.944 -2.408 -0.967

CC[C@@H]1CCN(OC)C(=O)C1, C8H15NO2

Vibrational wavenumbers, cm⁻¹: 60, 75, 104, 127, 155, 185, 206, 214, 270, 315, 348, 401, 432, 467, 489, 524, 613, 679, 721, 784, 841, 906, 938, 955, 993, 1019, 1046, 1073, 1098, 1130, 1148, 1174, 1179, 1189, 1213, 1238, 1258, 1270, 1305, 1317, 1327, 1345, 1380, 1394, 1411, 1421, 1436, 1462, 1472, 1486, 1489, 1497, 1509, 1516, 1520, 1533, 1754, 2998, 3016, 3020, 3031, 3035, 3036, 3040, 3061, 3088, 3098, 3113, 3120, 3121, 3128, 3155
Zero-point energy: 6.228 eV
Entropy at 298.15 K (vibrations below 60 cm^-1 counted as 60): 443.8 J/(mol K)
Rotational constants (GHz): 2.418, 0.634, 0.531

26
CC[C@@H]1CCN(OC)C(=O)C1
C 1.302 -2.477 2.187
C 1.003 -0.984 2.168
C 0.785 -0.416 0.770
C 0.589 1.093 0.806
C 0.452 1.655 -0.595
N -0.590 0.954 -1.329
O -0.703 1.488 -2.615
C -2.065 1.805 -2.880
C -0.776 -0.412 -1.257
O -1.281 -1.046 -2.160
C -0.423 -1.040 0.077
H 2.166 -2.707 1.562
H 0.460 -3.061 1.819
H 1.521 -2.817 3.197
H 0.116 -0.775 2.773
H 1.830 -0.444 2.634
H 1.676 -0.629 0.168
H -0.308 1.327 1.385
H 1.433 1.579 1.297
H 0.177 2.707 -0.572
H 1.398 1.568 -1.139
H -2.440 2.518 -2.145
H -2.067 2.254 -3.869
H -2.672 0.902 -2.880
H -0.286 -2.099 -0.124
H -1.300 -0.943 0.724

CC/C=C/[C@@H]1C[C@@H]1CF, C8H13F

Vibrational wavenumbers, cm⁻¹: 38, 79, 92, 117, 153, 205, 246, 269, 355, 393, 452, 549, 581, 760, 808, 837, 849, 909, 917, 944, 967, 996, 1040, 1046, 1071, 1082, 1097, 1121, 1142, 1169, 1200, 1238, 1276, 1292, 1318, 1337, 1371, 1381, 1412, 1415, 1452, 1490, 1505, 1506, 1513, 1522, 1720, 3028, 3038, 3061, 3074, 3114, 3117, 3121, 3125, 3138, 3148, 3151, 3176, 3241
Zero-point energy: 5.255 eV
Entropy at 298.15 K (vibrations below 60 cm^-1 counted as 60): 417.3 J/(mol K)
Rotational constants (GHz): 3.266, 0.672, 0.616

22
CC/C=C/[C@@H]1C[C@@H]1CF
C -3.263 1.306 0.017
C -2.317 0.250 0.583
C -0.970 0.301 -0.066
C 0.173 0.552 0.575
C 1.512 0.634 -0.057
C 1.820 -0.033 -1.362
C 2.457 -0.554 -0.103
C 2.011 -1.874 0.425
F 2.566 -2.905 -0.331
H -2.884 2.308 0.214
H -4.255 1.222 0.458
H -3.365 1.195 -1.062
H -2.756 -0.739 0.427
H -2.207 0.382 1.661
H -0.947 0.143 -1.141
H 0.138 0.731 1.646
H 2.021 1.574 0.118
H 2.443 0.489 -2.072
H 1.053 -0.654 -1.800
H 3.504 -0.330 0.045
H 2.336 -2.026 1.454
H 0.929 -1.972 0.370